## Conformers (calculated, gas phase, atoms numbered as in the SMILES, hydrogens last, ±0.4 kJ/mol)

### NC[C@@]12CCC[C@@]13CCC[C@H]3N[C@H](CCO)C2

conformer: shape | ΔE (kJ/mol)
1: H18-N1-C2-C3 -66°; N1-C2-C3-C4 69°; N12-C13-C14-C15 72°; C13-C14-C15-O16 -66°; C14-C15-O16-H41 179°; hydrogen bond N12-H···O16 2.13 Å | 0.00
2: H18-N1-C2-C3 176°; N1-C2-C3-C4 69°; N12-C13-C14-C15 66°; C13-C14-C15-O16 -69°; C14-C15-O16-H41 -69°; hydrogen bond N12-H···O16 2.18 Å | 2.12
3: H18-N1-C2-C3 163°; N1-C2-C3-C4 -51°; N12-C13-C14-C15 54°; C13-C14-C15-O16 53°; C14-C15-O16-H41 62°; C2 on C3 equatorial; C4 on C3 axial; C6 on C7 equatorial; C8 on C7 axial; C10 on C11 equatorial; C14 on C13 axial | 5.87
4: H18-N1-C2-C3 -73°; N1-C2-C3-C4 67°; N12-C13-C14-C15 175°; C13-C14-C15-O16 -63°; C14-C15-O16-H41 174° | 6.52
5: H18-N1-C2-C3 74°; N1-C2-C3-C4 63°; N12-C13-C14-C15 -175°; C13-C14-C15-O16 -53°; C14-C15-O16-H41 -62°; C2 on C3 equatorial; C4 on C3 axial; C6 on C7 equatorial; C8 on C7 axial; C10 on C11 equatorial; C14 on C13 axial | 7.05

### COC(=O)O/N=C(/OC[C@@](O)(Cl)/C=N\O)c1cnc(C)nn1

1: C1-O2-C3-O4 0°; O2-C3-O5-N6 175°; C3-O5-N6-C7 162°; N6-C7-O8-C9 -7°; C7-O8-C9-C10 95°; hydrogen bond O11-H···O15 1.82 Å | 0.00
2: C1-O2-C3-O4 -1°; O2-C3-O5-N6 178°; C3-O5-N6-C7 171°; N6-C7-O8-C9 4°; C7-O8-C9-C10 175°; hydrogen bond O11-H···O15 1.88 Å | 3.21
3: C1-O2-C3-O4 0°; O2-C3-O5-N6 -180°; C3-O5-N6-C7 -177°; N6-C7-O8-C9 3°; C7-O8-C9-C10 -79°; hydrogen bond O11-H···O15 1.83 Å | 5.31
4: C1-O2-C3-O4 -1°; O2-C3-O5-N6 -10°; C3-O5-N6-C7 143°; N6-C7-O8-C9 1°; C7-O8-C9-C10 97°; hydrogen bond O11-H···O15 1.83 Å | 6.46
5: C1-O2-C3-O4 -1°; O2-C3-O5-N6 176°; C3-O5-N6-C7 164°; N6-C7-O8-C9 3°; C7-O8-C9-C10 175°; hydrogen bond O11-H···O15 1.88 Å | 7.65

### CC(=O)c1ncnnc1[Si](C)(C)C

1: C1-C2-C4-N5 -2°; N8-C9-Si10-C11 119° | 0.00
2: C1-C2-C4-N5 -9°; N8-C9-Si10-C11 -109° | 0.14

### CS(=O)(=O)[C@@H]1CCN(N)C1

1: C1-S2-C5-C6 -62°; C7-N8-N9-H19 155°; hydrogen bond N9-H···O3 2.15 Å | 0.00
2: C1-S2-C5-C6 65°; C7-N8-N9-H19 37° | 0.71
3: C1-S2-C5-C6 176°; C7-N8-N9-H19 82° | 1.00
4: C1-S2-C5-C6 -70°; C7-N8-N9-H19 -80° | 2.10
5: C1-S2-C5-C6 177°; C7-N8-N9-H19 163° | 3.17

### c1nnc2c(n1)CSCC2

conformer: shape; ΔE (kJ/mol)
1: differs in other angles; 0.00
2: differs in other angles; 5.74

### CCC(=O)NCC(C)C

conformer: shape | ΔE (kJ/mol)
1: C1-C2-C3-O4 -42°; C2-C3-N5-C6 177°; C3-N5-C6-C7 -82°; N5-C6-C7-C8 -63° | 0.00
2: C1-C2-C3-O4 0°; C2-C3-N5-C6 -178°; C3-N5-C6-C7 82°; N5-C6-C7-C8 62° | 0.54
3: C1-C2-C3-O4 -40°; C2-C3-N5-C6 176°; C3-N5-C6-C7 -102°; N5-C6-C7-C8 61° | 0.59
4: C1-C2-C3-O4 41°; C2-C3-N5-C6 -178°; C3-N5-C6-C7 -102°; N5-C6-C7-C8 -63° | 1.26
5: C1-C2-C3-O4 2°; C2-C3-N5-C6 -179°; C3-N5-C6-C7 -101°; N5-C6-C7-C8 63° | 1.89